**Vibrations, computed (isolated molecules, harmonic)**

C=C[C@H]1[C@H](Oc2nccnn2)[C@@H](B(O)O)CS[C@@H]1CCO, C12H18BN3O4S

Vibrational wavenumbers, cm⁻¹: 28, 31, 41, 43, 60, 68, 89, 97, 109, 123, 146, 165, 190, 223, 245, 258, 268, 276, 288, 293, 335, 372, 393, 399, 447, 450, 456, 491, 537, 547, 555, 580, 613, 637, 651, 672, 697, 736, 770, 809, 814, 853, 859, 875, 883, 926, 939, 953, 970, 998, 1018, 1023, 1025, 1031, 1044, 1048, 1072, 1076, 1086, 1108, 1123, 1127, 1130, 1152, 1177, 1188, 1192, 1207, 1245, 1261, 1281, 1304, 1318, 1326, 1336, 1348, 1358, 1372, 1374, 1384, 1399, 1405, 1414, 1426, 1434, 1462, 1469, 1472, 1486, 1520, 1579, 1600, 1688, 3012, 3029, 3031, 3035, 3047, 3049, 3084, 3094, 3106, 3116, 3137, 3149, 3175, 3215, 3230, 3840, 3866, 3870
Zero-point energy: 816 kJ/mol
Entropy at 298.15 K (vibrations below 60 cm^-1 counted as 60): 634.5 J/(mol K)
Rotational constants (GHz): 0.381, 0.211, 0.150

C=C[C@H](CC(C)=O)N/C=C\CCl, C9H14ClNO

Vibrational wavenumbers, cm⁻¹: 32, 45, 52, 76, 90, 107, 127, 132, 167, 239, 278, 307, 320, 331, 450, 472, 497, 557, 584, 631, 667, 684, 695, 746, 803, 855, 919, 946, 955, 956, 969, 1002, 1034, 1050, 1070, 1114, 1156, 1182, 1204, 1226, 1230, 1278, 1282, 1316, 1331, 1357, 1386, 1406, 1427, 1455, 1460, 1474, 1486, 1497, 1512, 1687, 1701, 1774, 3027, 3045, 3052, 3073, 3084, 3116, 3149, 3166, 3168, 3173, 3182, 3224, 3241, 3546
Zero-point energy: 568 kJ/mol
Entropy at 298.15 K (vibrations below 60 cm^-1 counted as 60): 502.8 J/(mol K)
Rotational constants (GHz): 1.527, 0.336, 0.333

CP(C)c1cc(Br)nc2ccc3ccccc3c12, C15H13BrNP

Vibrational wavenumbers, cm⁻¹: 36, 66, 83, 118, 131, 144, 180, 186, 210, 223, 230, 266, 287, 296, 317, 347, 392, 415, 479, 494, 518, 529, 543, 560, 608, 635, 674, 688, 727, 733, 753, 768, 799, 815, 838, 849, 867, 877, 887, 892, 923, 953, 972, 979, 993, 1003, 1007, 1066, 1118, 1153, 1175, 1188, 1201, 1234, 1281, 1286, 1316, 1325, 1332, 1364, 1367, 1414, 1462, 1467, 1471, 1476, 1478, 1488, 1517, 1555, 1572, 1602, 1651, 1668, 3029, 3034, 3116, 3120, 3131, 3144, 3177, 3183, 3187, 3198, 3208, 3213, 3240
Zero-point energy: 625 kJ/mol
Entropy at 298.15 K (vibrations below 60 cm^-1 counted as 60): 532.4 J/(mol K)
Rotational constants (GHz): 0.503, 0.195, 0.146

OCCc1ccccc1/C=N/c1ccccc1, C15H15NO

Vibrational wavenumbers, cm⁻¹: 34, 53, 58, 82, 111, 146, 172, 184, 223, 253, 305, 349, 389, 418, 441, 457, 507, 537, 543, 562, 599, 626, 644, 666, 706, 742, 760, 768, 782, 842, 850, 871, 890, 905, 933, 968, 977, 985, 1000, 1003, 1004, 1018, 1045, 1046, 1077, 1101, 1121, 1136, 1172, 1179, 1190, 1196, 1218, 1221, 1264, 1275, 1311, 1322, 1336, 1353, 1371, 1393, 1407, 1477, 1481, 1487, 1500, 1523, 1527, 1533, 1617, 1629, 1644, 1650, 1676, 2998, 3037, 3046, 3059, 3114, 3169, 3172, 3180, 3186, 3193, 3194, 3201, 3209, 3211, 3615
Zero-point energy: 696 kJ/mol
Entropy at 298.15 K (vibrations below 60 cm^-1 counted as 60): 504.3 J/(mol K)
Rotational constants (GHz): 0.969, 0.255, 0.218